## Electron affinities of radicals (calculated, gas phase, 298.15 K, ±0.03 eV)

{"radical": "NCC=CC(=O)[CH]Cc1ccccc1", "anion": "NCC=CC(=O)[CH-]Cc1ccccc1", "electron_affinity_ev": 2.325}
{"radical": "CC(=O)OC(=O)[CH]Oc1ccccc1", "anion": "CC(=O)OC(=O)[CH-]Oc1ccccc1", "electron_affinity_ev": 2.366}
{"radical": "[CH2]C(=O)OC(=O)COc1ccccc1", "anion": "[CH2-]C(=O)OC(=O)COc1ccccc1", "electron_affinity_ev": 2.782}